Bond strengths of CC(C=O)S(C)=O (calculated, gas phase, 298.15 K, ±1.8 kJ/mol)

bond	radicals formed	bond dissociation enthalpy (kJ/mol)
C-S	C[CH]C=O + C[S]=O	175.5
C-S	CC(C=O)[S]=O + methyl radical, [CH3]	227.7
C-C	C[CH]S(C)=O + formyl radical, [CH]=O	332.8
C-C	methyl radical, [CH3] + CS(=O)[CH]C=O	344.5
C-H	C[C](C=O)S(C)=O + hydrogen atom, [H]	366.9
C-H	CC([C]=O)S(C)=O + hydrogen atom, [H]	373.8
C-H	[CH2]C(C=O)S(C)=O + hydrogen atom, [H]	417.1
C-H	[CH2]S(=O)C(C)C=O + hydrogen atom, [H]	422.2